# Calculated bond dissociation enthalpy by substituent (gas phase, 298.15 K, ±2 kJ/mol)

substituent: molecule | product | bond dissociation enthalpy (kJ/mol)
difluoromethyl: CC(CC(F)F)OC(=O)CCCO | CC(CC(F)F)O[C]=O + [CH2]CCO | 394.6
mercapto: CC(CS)OC(=O)CCCO | CC(CS)O[C]=O + [CH2]CCO | 395.5
H: CC(C)OC(=O)CCCO | CC(C)O[C]=O + [CH2]CCO | 396.1
4-cyanophenyl: CC(Cc1ccc(C#N)cc1)OC(=O)CCCO | CC(Cc1ccc(C#N)cc1)O[C]=O + [CH2]CCO | 399.3
benzyl: CC(CCc1ccccc1)OC(=O)CCCO | CC(CCc1ccccc1)O[C]=O + [CH2]CCO | 399.4
methylthio: CSCC(C)OC(=O)CCCO | CSCC(C)O[C]=O + [CH2]CCO | 400.8
phenoxy: CC(COc1ccccc1)OC(=O)CCCO | CC(COc1ccccc1)O[C]=O + [CH2]CCO | 403.7